**Calculated conformers (gas phase, atoms numbered as in the SMILES, hydrogens last, machine-learned potential, ±0.1 kcal/mol)**

**COCCO[SiH2]S(C)(=O)=O**

| conformer | shape | ΔE (kcal/mol) |
| --- | --- | --- |
| 1 | C1-O2-C3-C4 85°; O2-C3-C4-O5 70°; C3-C4-O5-Si6 -132°; C4-O5-Si6-S7 62°; O5-Si6-S7-C8 58° | 0.00 |
| 2 | C1-O2-C3-C4 178°; O2-C3-C4-O5 -69°; C3-C4-O5-Si6 142°; C4-O5-Si6-S7 -56°; O5-Si6-S7-C8 -55° | 0.42 |
| 3 | C1-O2-C3-C4 -76°; O2-C3-C4-O5 -63°; C3-C4-O5-Si6 80°; C4-O5-Si6-S7 59°; O5-Si6-S7-C8 64° | 0.78 |
| 4 | C1-O2-C3-C4 -177°; O2-C3-C4-O5 65°; C3-C4-O5-Si6 -100°; C4-O5-Si6-S7 -78°; O5-Si6-S7-C8 -62° | 0.88 |
| 5 | C1-O2-C3-C4 63°; O2-C3-C4-O5 47°; C3-C4-O5-Si6 88°; C4-O5-Si6-S7 -69°; O5-Si6-S7-C8 -53° | 1.59 |

**COCO[SiH2]C#N**

| conformer | shape | ΔE (kcal/mol) |
| --- | --- | --- |
| 1 | C1-O2-C3-O4 -75°; O2-C3-O4-Si5 -50°; C3-O4-Si5-C6 81° | 0.00 |
| 2 | C1-O2-C3-O4 73°; O2-C3-O4-Si5 49°; C3-O4-Si5-C6 48° | 0.47 |
| 3 | C1-O2-C3-O4 73°; O2-C3-O4-Si5 48°; C3-O4-Si5-C6 161° | 1.19 |
| 4 | C1-O2-C3-O4 -151°; O2-C3-O4-Si5 32°; C3-O4-Si5-C6 46° | 1.57 |
| 5 | C1-O2-C3-O4 -69°; O2-C3-O4-Si5 -169°; C3-O4-Si5-C6 -62° | 2.27 |